## Reaction energies, calculated (gas phase, 298.15 K, machine-learned potential, ±3 kJ/mol)

reaction	ΔH (kJ/mol)	ΔG (kJ/mol)
Nc1ccc(COC(=O)O)cc1 + 2 water, O -> O=C(O)OCc1ccc([N+](=O)[O-])cc1 + 3 hydrogen, [H][H]	462	449
CC(C)C(C#N)NC(=O)c1ccccc1Cl + hydrogen chloride, Cl -> CC(C)C(C#N)NC(=O)c1ccccc1 + chlorine, ClCl	114	110